Molecules relaxed and distorted, calculated positions (Å). Atoms in the order of the SMILES, hydrogens last

# CP(C)[C@H]1CC[C@H]([S@@](C)=O)C1

Relaxed:
| atom | x (Å) | y (Å) | z (Å) |
| --- | --- | --- | --- |
| C1 | 0.097 | 2.986 | 0.359 |
| P2 | 0.882 | 2.000 | -0.978 |
| C3 | -0.142 | 2.573 | -2.393 |
| C4 | 0.069 | 0.380 | -0.660 |
| C5 | 0.374 | -0.686 | -1.714 |
| C6 | -0.076 | -1.977 | -1.030 |
| C7 | 0.330 | -1.790 | 0.444 |
| S8 | -0.996 | -2.439 | 1.500 |
| C9 | -0.146 | -2.283 | 3.075 |
| O10 | -2.074 | -1.417 | 1.502 |
| C11 | 0.545 | -0.274 | 0.644 |
| H12 | 0.507 | 2.693 | 1.325 |
| H13 | 0.322 | 4.042 | 0.207 |
| H14 | -0.986 | 2.853 | 0.376 |
| H15 | -1.208 | 2.483 | -2.181 |
| H16 | 0.096 | 1.990 | -3.281 |
| H17 | 0.089 | 3.617 | -2.607 |
| H18 | -1.016 | 0.519 | -0.601 |
| H19 | 1.450 | -0.712 | -1.908 |
| H20 | -0.136 | -0.514 | -2.660 |
| H21 | -1.163 | -2.057 | -1.100 |
| H22 | 0.355 | -2.877 | -1.464 |
| H23 | 1.220 | -2.370 | 0.692 |
| H24 | -0.862 | -2.570 | 3.841 |
| H25 | 0.158 | -1.249 | 3.222 |
| H26 | 0.712 | -2.952 | 3.092 |
| H27 | 1.607 | -0.074 | 0.803 |
| H28 | -0.009 | 0.108 | 1.500 |

37.1 kJ/mol higher:
| atom | x (Å) | y (Å) | z (Å) |
| --- | --- | --- | --- |
| C1 | 0.092 | 3.003 | 0.352 |
| P2 | 0.876 | 2.006 | -0.945 |
| C3 | -0.126 | 2.570 | -2.371 |
| C4 | 0.055 | 0.404 | -0.632 |
| C5 | 0.323 | -0.709 | -1.734 |
| C6 | -0.061 | -1.988 | -0.986 |
| C7 | 0.318 | -1.775 | 0.436 |
| S8 | -0.998 | -2.462 | 1.503 |
| C9 | -0.141 | -2.279 | 3.062 |
| O10 | -2.049 | -1.417 | 1.504 |
| C11 | 0.538 | -0.279 | 0.635 |
| H12 | 0.526 | 2.674 | 1.338 |
| H13 | 0.365 | 4.050 | 0.211 |
| H14 | -0.975 | 2.873 | 0.375 |
| H15 | -1.174 | 2.505 | -2.183 |
| H16 | 0.077 | 2.007 | -3.281 |
| H17 | 0.055 | 3.607 | -2.615 |
| H18 | -0.992 | 0.477 | -0.600 |
| H19 | 1.408 | -0.733 | -1.914 |
| H20 | -0.147 | -0.524 | -2.635 |
| H21 | -1.155 | -2.068 | -1.124 |
| H22 | 0.335 | -2.856 | -1.463 |
| H23 | 1.189 | -2.388 | 0.694 |
| H24 | -0.849 | -2.527 | 3.853 |
| H25 | 0.154 | -1.248 | 3.239 |
| H26 | 0.685 | -2.952 | 3.084 |
| H27 | 1.623 | -0.083 | 0.815 |
| H28 | -0.008 | 0.095 | 1.482 |

# COCOC(=O)OCCc1ccccc1

Relaxed:
| atom | x (Å) | y (Å) | z (Å) |
| --- | --- | --- | --- |
| C1 | 1.485 | -0.444 | 5.371 |
| O2 | 0.333 | -0.957 | 4.720 |
| C3 | 0.636 | -1.870 | 3.735 |
| O4 | 1.308 | -1.253 | 2.631 |
| C5 | 0.503 | -0.697 | 1.715 |
| O6 | -0.693 | -0.793 | 1.672 |
| O7 | 1.272 | -0.035 | 0.855 |
| C8 | 0.563 | 0.579 | -0.235 |
| C9 | 0.258 | -0.425 | -1.334 |
| C10 | -0.464 | 0.255 | -2.463 |
| C11 | -1.846 | 0.438 | -2.403 |
| C12 | -2.518 | 1.109 | -3.418 |
| C13 | -1.814 | 1.607 | -4.510 |
| C14 | -0.437 | 1.431 | -4.579 |
| C15 | 0.232 | 0.760 | -3.561 |
| H16 | 2.085 | -1.258 | 5.785 |
| H17 | 2.098 | 0.139 | 4.684 |
| H18 | 1.133 | 0.192 | 6.175 |
| H19 | -0.297 | -2.306 | 3.395 |
| H20 | 1.345 | -2.622 | 4.083 |
| H21 | -0.353 | 1.030 | 0.140 |
| H22 | 1.231 | 1.357 | -0.594 |
| H23 | 1.193 | -0.863 | -1.686 |
| H24 | -0.358 | -1.222 | -0.919 |
| H25 | -2.395 | 0.049 | -1.555 |
| H26 | -3.589 | 1.239 | -3.360 |
| H27 | -2.335 | 2.127 | -5.301 |
| H28 | 0.117 | 1.813 | -5.426 |
| H29 | 1.304 | 0.619 | -3.619 |

627.3 kJ/mol higher:
| atom | x (Å) | y (Å) | z (Å) |
| --- | --- | --- | --- |
| C1 | 1.512 | -0.306 | 5.248 |
| O2 | 0.356 | -0.954 | 4.708 |
| C3 | 0.702 | -1.825 | 3.807 |
| O4 | 1.209 | -1.182 | 2.715 |
| C5 | 0.497 | -0.691 | 1.813 |
| O6 | -0.742 | -0.921 | 1.764 |
| O7 | 1.289 | -0.054 | 0.856 |
| C8 | 0.562 | 0.696 | -0.158 |
| C9 | 0.263 | -0.433 | -1.281 |
| C10 | -0.430 | 0.223 | -2.415 |
| C11 | -1.842 | 0.393 | -2.523 |
| C12 | -2.529 | 1.211 | -3.447 |
| C13 | -1.731 | 1.677 | -4.487 |
| C14 | -0.369 | 1.421 | -4.643 |
| C15 | 0.425 | 0.746 | -3.512 |
| H16 | 2.036 | -1.198 | 5.690 |
| H17 | 2.060 | 0.148 | 4.676 |
| H18 | 1.212 | 0.154 | 6.166 |
| H19 | -0.307 | -2.478 | 3.372 |
| H20 | 1.336 | -2.695 | 3.900 |
| H21 | -0.287 | 1.016 | 0.158 |
| H22 | 1.307 | 1.276 | -0.548 |
| H23 | 1.299 | -0.899 | -1.669 |
| H24 | -0.212 | -1.409 | -0.891 |
| H25 | -2.300 | 0.037 | -1.620 |
| H26 | -3.644 | 1.318 | -3.293 |
| H27 | -2.183 | 2.211 | -5.240 |
| H28 | 0.108 | 1.854 | -5.300 |
| H29 | 1.281 | 0.681 | -3.676 |

# Clc1ccc([C@H]2CO2)s1

Relaxed:
| atom | x (Å) | y (Å) | z (Å) |
| --- | --- | --- | --- |
| Cl1 | 0.133 | 1.530 | -3.894 |
| C2 | -0.088 | 0.988 | -2.287 |
| C3 | -0.679 | 1.664 | -1.264 |
| C4 | -0.689 | 0.897 | -0.064 |
| C5 | -0.108 | -0.330 | -0.211 |
| C6 | 0.077 | -1.367 | 0.824 |
| C7 | 0.905 | -1.115 | 2.009 |
| O8 | -0.523 | -1.079 | 2.082 |
| S9 | 0.459 | -0.575 | -1.819 |
| H10 | -1.089 | 2.656 | -1.371 |
| H11 | -1.116 | 1.224 | 0.871 |
| H12 | -0.038 | -2.395 | 0.497 |
| H13 | 1.367 | -1.947 | 2.525 |
| H14 | 1.388 | -0.151 | 2.101 |

328.5 kJ/mol higher:
| atom | x (Å) | y (Å) | z (Å) |
| --- | --- | --- | --- |
| Cl1 | 0.104 | 1.477 | -3.948 |
| C2 | -0.166 | 0.842 | -2.209 |
| C3 | -0.651 | 1.572 | -1.220 |
| C4 | -0.643 | 0.823 | -0.088 |
| C5 | -0.022 | -0.317 | -0.215 |
| C6 | 0.098 | -1.237 | 0.914 |
| C7 | 0.943 | -1.072 | 2.018 |
| O8 | -0.427 | -1.104 | 2.034 |
| S9 | 0.441 | -0.613 | -1.902 |
| H10 | -0.951 | 2.667 | -1.352 |
| H11 | -1.174 | 1.305 | 0.836 |
| H12 | 0.020 | -2.384 | 0.435 |
| H13 | 1.418 | -1.890 | 2.432 |
| H14 | 1.402 | -0.319 | 2.085 |